Isomers, computed (isolated molecules, 298.15 K)

**C8H15ClNOPS2 (±1 kJ/mol)**

isomer: relative enthalpy (kJ/mol)
C[P@@]([C@@H](Cl)CO)N1[C@@H](S)S[C@@H]2CC[C@@H]21: 0.0
C[P@@]([C@H](Cl)CO)N1[C@@H](S)S[C@@H]2CC[C@@H]21: 6.1
C[P@@]([C@@H](Cl)CO)N1[C@@H]2CC[C@@H]2S[C@@H]1S: 7.1
C[P@@]([C@@H](Cl)CO)N1[C@@H]2CC[C@H]2S[C@@H]1S: 87.3

**C9H13NO (±2 kJ/mol)**

CC(=O)NC1=C[C@@H]2CC[C@H]1C2: 0.0
CC(C)COc1cccnc1: 25.6
CC/C(Cc1ccco1)=N\C: 94.3
C#C[C@@H]1CC(=O)N(C(C)C)C1: 97.4

**C6H11NO2 (±0.8 kJ/mol)**

CN(C)C/C=C/C(=O)O: 0.0
CN(C)C/C=C\C(=O)O: 1.8

**C6H10O2 (±0.8 kJ/mol)**

CC/C=C/C(=O)OC: 0.0
CC/C=C\C(=O)OC: 8.3

**C8H15NOS (±0.9 kJ/mol)**

C1CN[C@@H]2CCCO[C@H]2SC1: 0.0
C1CN[C@@H]2CCCO[C@@H]2SC1: 5.3

**C9H19BN2O7S (±1.3 kJ/mol)**

NC(=O)[C@@H]1CCNC[C@@]1(OCCO)S(=O)(=O)CB(O)O: 0.0
NC(=O)[C@@H]1CCNC[C@]1(OCCO)S(=O)(=O)CB(O)O: 3.0